Conformers (calculated, gas phase, atoms numbered as in the SMILES, hydrogens last, ±0.4 kJ/mol):

FC(F)(F)[C@H]1CCC=C[C@H]1[C@@H]1CO1:

{"conformer": "1", "shape": "F1-C2-C5-C6 -52°; C9-C10-C11-C12 33°", "energy_above_the_lowest_kj_per_mol": 0.0}
{"conformer": "2", "shape": "F1-C2-C5-C6 -177°; C9-C10-C11-C12 -79°", "energy_above_the_lowest_kj_per_mol": 1.8}
{"conformer": "3", "shape": "F1-C2-C5-C6 -76°; C9-C10-C11-C12 26°", "energy_above_the_lowest_kj_per_mol": 5.8}
{"conformer": "4", "shape": "F1-C2-C5-C6 -77°; C9-C10-C11-C12 -93°", "energy_above_the_lowest_kj_per_mol": 7.1}

CC#CC[C@](O)(C#N)C=O:

{"conformer": "1", "shape": "C3-C4-C5-O6 179°; C4-C5-O6-H16 127°; C4-C5-C9-O10 -121°; hydrogen bond O6-H···O10 2.01 Å", "energy_above_the_lowest_kj_per_mol": 0.0}
{"conformer": "2", "shape": "C3-C4-C5-O6 178°; C4-C5-O6-H16 127°; C4-C5-C9-O10 -120°; hydrogen bond O6-H···O10 2.01 Å", "energy_above_the_lowest_kj_per_mol": 0.1}
{"conformer": "3", "shape": "C3-C4-C5-O6 -68°; C4-C5-O6-H16 125°; C4-C5-C9-O10 -124°; hydrogen bond O6-H···O10 2.02 Å", "energy_above_the_lowest_kj_per_mol": 1.3}
{"conformer": "4", "shape": "C3-C4-C5-O6 63°; C4-C5-O6-H16 126°; C4-C5-C9-O10 -120°; hydrogen bond O6-H···O10 2.03 Å", "energy_above_the_lowest_kj_per_mol": 8.2}
{"conformer": "5", "shape": "C3-C4-C5-O6 -49°; C4-C5-O6-H16 39°; C4-C5-C9-O10 21°", "energy_above_the_lowest_kj_per_mol": 10.5}

CN(C)[C@]12CNCC[C@H]1CCCO2:

{"conformer": "1", "shape": "C1-N2-C4-C5 -165°; N2 on C4 axial; O13 on C4 equatorial; C10 on C9 axial; N2 on C4 equatorial; C5 on C4 axial; C8 on C9 equatorial", "energy_above_the_lowest_kj_per_mol": 0.0}
{"conformer": "2", "shape": "C1-N2-C4-C5 -56°", "energy_above_the_lowest_kj_per_mol": 6.2}
{"conformer": "3", "shape": "C1-N2-C4-C5 -50°", "energy_above_the_lowest_kj_per_mol": 9.8}
{"conformer": "4", "shape": "C1-N2-C4-C5 -166°", "energy_above_the_lowest_kj_per_mol": 10.7}
{"conformer": "5", "shape": "C1-N2-C4-C5 -58°", "energy_above_the_lowest_kj_per_mol": 18.8}

CN(C)[C@]12CNCC[C@@H]1CCCO2:

{"conformer": "1", "shape": "C1-N2-C4-C5 -52°; N2 on C4 axial; O13 on C4 equatorial; C10 on C9 equatorial; N2 on C4 axial; C5 on C4 equatorial; C8 on C9 equatorial", "energy_above_the_lowest_kj_per_mol": 0.0}
{"conformer": "2", "shape": "C1-N2-C4-C5 149°; N2 on C4 axial; O13 on C4 equatorial; C10 on C9 equatorial; N2 on C4 axial; C5 on C4 equatorial; C8 on C9 equatorial", "energy_above_the_lowest_kj_per_mol": 3.1}
{"conformer": "3", "shape": "C1-N2-C4-C5 -51°; N2 on C4 axial; O13 on C4 equatorial; C10 on C9 equatorial; N2 on C4 axial; C5 on C4 equatorial; C8 on C9 equatorial", "energy_above_the_lowest_kj_per_mol": 5.9}
{"conformer": "4", "shape": "C1-N2-C4-C5 163°", "energy_above_the_lowest_kj_per_mol": 17.4}
{"conformer": "5", "shape": "C1-N2-C4-C5 -57°", "energy_above_the_lowest_kj_per_mol": 22.3}

CN(C)[C@H](O)COC(F)(F)F:

{"conformer": "1", "shape": "C1-N2-C4-O5 -71°; N2-C4-O5-H19 -178°; N2-C4-C6-O7 -177°; C4-C6-O7-C8 -177°; C6-O7-C8-F9 -180°", "energy_above_the_lowest_kj_per_mol": 0.0}
{"conformer": "2", "shape": "C1-N2-C4-O5 -155°; N2-C4-O5-H19 43°; N2-C4-C6-O7 -54°; C4-C6-O7-C8 -100°; C6-O7-C8-F9 56°", "energy_above_the_lowest_kj_per_mol": 3.3}
{"conformer": "3", "shape": "C1-N2-C4-O5 -62°; N2-C4-O5-H19 -86°; N2-C4-C6-O7 86°; C4-C6-O7-C8 179°; C6-O7-C8-F9 61°; hydrogen bond O5-H···O7 2.15 Å", "energy_above_the_lowest_kj_per_mol": 3.5}
{"conformer": "4", "shape": "C1-N2-C4-O5 -68°; N2-C4-O5-H19 74°; N2-C4-C6-O7 -55°; C4-C6-O7-C8 171°; C6-O7-C8-F9 -63°", "energy_above_the_lowest_kj_per_mol": 6.5}
{"conformer": "5", "shape": "C1-N2-C4-O5 166°; N2-C4-O5-H19 -38°; N2-C4-C6-O7 -84°; C4-C6-O7-C8 180°; C6-O7-C8-F9 179°", "energy_above_the_lowest_kj_per_mol": 7.4}

CN1C[C@H](F)[C@H]2[C@H](/N=N/c3ccccc3)[C@H]21:

{"conformer": "1", "shape": "C6-C7-N8-N9 150°; N8-N9-C10-C11 174°", "energy_above_the_lowest_kj_per_mol": 0.0}
{"conformer": "2", "shape": "C6-C7-N8-N9 147°; N8-N9-C10-C11 -1°", "energy_above_the_lowest_kj_per_mol": 7.8}